**Tautomers (computed, isolated molecules, 298.15 K, ±0.5 kcal/mol)**

tautomer A,tautomer B,ΔH (A to B) (kcal/mol),ΔG (A to B) (kcal/mol)
COC(=O)c1cc(Cl)[nH]n1,COC(=O)C1C=C(Cl)N=N1,29.1,28.8
COC(=O)c1cc(Cl)[nH]n1,COC(O)=C1C=C(Cl)N=N1,27.4,27.7
COC(=O)c1cc(Cl)[nH]n1,COC(=O)c1cc(Cl)n[nH]1,-3.5,-3.5
NC(=O)C1CCOCC1,N=C(O)C1CCOCC1,12.0,12.8
NC(=O)C1CCOCC1,NC(O)=C1CCOCC1,23.6,24.1